**Computed reaction enthalpies from bond strengths (isolated molecules, 298.15 K, bond dissociation enthalpies in kJ/mol, machine-learned potential, ±2 kJ/mol)**

COc1nc(CN)cs1 + F → NF + COc1nc(C)cs1; broken N-C in COc1nc(CN)cs1 306.0, F-H in F 570.3; formed N-F in NF 291.8, C-H in COc1nc(C)cs1 373.3; ΔH 876.3 - 665.1 = 211.2 kJ/mol

COCPC + OO → COC(O)PC + O; broken C-H in COCPC 382.2, O-O in OO 209.5; formed C-O in COC(O)PC 387.7, H-O in O 496.4; ΔH 591.7 - 884.1 = -292.4 kJ/mol